Deprotonation enthalpies (computed, isolated molecules, 298.15 K, machine-learned potential, ±0.5 kcal/mol):

CC(=O)Oc1ccc(CCl)cc1

{"ion_formed": "[CH2-]C(=O)Oc1ccc(CCl)cc1", "atom": "C", "deprotonation_enthalpy_kcal_per_mol": 358.3}

CC(=O)Oc1ccc(CN)cc1

{"ion_formed": "[CH2-]C(=O)Oc1ccc(CN)cc1", "atom": "C", "deprotonation_enthalpy_kcal_per_mol": 360.8}
{"ion_formed": "CC(=O)Oc1ccc(C[NH-])cc1", "atom": "N", "deprotonation_enthalpy_kcal_per_mol": 387.5}